Proton affinities, calculated (gas phase, 298.15 K, machine-learned potential, ±0.5 kcal/mol)

**C#CC=CCOCC=C**

ion formed	atom	proton affinity (kcal/mol)
C#CC=CC[OH+]CC=C	O	203.1

**CCC1CCSC1**

ion formed	atom	proton affinity (kcal/mol)
CCC1CC[SH+]C1	S	204.8

**Nc1ncn(C=NO)n1**

ion formed	atom	proton affinity (kcal/mol)
Nc1nn(C=NO)c[nH+]1	N	216.7
Nc1ncn(C=NO)[nH+]1	N	212.9
Nc1ncn(C=[NH+]O)n1	N	210.3
[NH3+]c1ncn(C=NO)n1	N	201.6

**CS(=O)C1OCOO1**

ion formed	atom	proton affinity (kcal/mol)
CS(=[OH+])C1OCOO1	O	210.7